Computed conformers (isolated molecules, atoms numbered as in the SMILES, hydrogens last, ±0.1 kcal/mol)

CCC(=O)Nc1ccc(OCN(C)C)nc1N

conformer: shape | relative energy (kcal/mol)
1: C1-C2-C3-O4 -21°; C2-C3-N5-C6 174°; C3-N5-C6-C7 -130°; C8-C9-O10-C11 -180°; C9-O10-C11-N12 -179°; hydrogen bond N17-H···O4 1.95 Å | 0.00
2: C1-C2-C3-O4 -133°; C2-C3-N5-C6 176°; C3-N5-C6-C7 -131°; C8-C9-O10-C11 179°; C9-O10-C11-N12 180°; hydrogen bond N17-H···O4 1.95 Å | 1.11
3: C1-C2-C3-O4 -139°; C2-C3-N5-C6 176°; C3-N5-C6-C7 -130°; C8-C9-O10-C11 -174°; C9-O10-C11-N12 99°; hydrogen bond N17-H···O4 1.95 Å | 1.43
4: C1-C2-C3-O4 17°; C2-C3-N5-C6 180°; C3-N5-C6-C7 -32°; C8-C9-O10-C11 -179°; C9-O10-C11-N12 179° | 1.92
5: C1-C2-C3-O4 -18°; C2-C3-N5-C6 180°; C3-N5-C6-C7 33°; C8-C9-O10-C11 173°; C9-O10-C11-N12 -99° | 2.36

C[C@H]1SC[C@H](/C=N\O)[C@H](N)[C@@H]1S

1: C4-C5-C6-N7 140°; C6-N7-O8-H21 -177°; C5-C9-N10-H23 -69°; C9-C11-S12-H26 -87°; C1 on C2 axial; C6 on C5 axial; N10 on C9 equatorial; S12 on C11 axial | 0.00
2: C4-C5-C6-N7 139°; C6-N7-O8-H21 -177°; C5-C9-N10-H23 -62°; C9-C11-S12-H26 85°; C1 on C2 axial; C6 on C5 axial; N10 on C9 equatorial; S12 on C11 axial | 0.75
3: C4-C5-C6-N7 139°; C6-N7-O8-H21 -179°; C5-C9-N10-H23 33°; C9-C11-S12-H26 40°; C1 on C2 axial; C6 on C5 axial; N10 on C9 equatorial; S12 on C11 axial; hydrogen bond N10-H···O8 2.25 Å | 1.82
4: C4-C5-C6-N7 70°; C6-N7-O8-H21 177°; C5-C9-N10-H23 61°; C9-C11-S12-H26 -89°; C1 on C2 axial; C6 on C5 axial; N10 on C9 equatorial; S12 on C11 axial | 3.46

C[C@H]1SC[C@@H](/C=N/O)[C@H](N)[C@@H]1S

1: C4-C5-C6-N7 -121°; C6-N7-O8-H21 -180°; C5-C9-N10-H23 55°; C9-C11-S12-H26 -83°; C1 on C2 axial; C6 on C5 equatorial; N10 on C9 equatorial; S12 on C11 axial | 0.00
2: C4-C5-C6-N7 1°; C6-N7-O8-H21 180°; C5-C9-N10-H23 -77°; C9-C11-S12-H26 -84°; C1 on C2 axial; C6 on C5 equatorial; N10 on C9 equatorial; S12 on C11 axial | 0.25
3: C4-C5-C6-N7 107°; C6-N7-O8-H21 180°; C5-C9-N10-H23 62°; C9-C11-S12-H26 88°; C1 on C2 axial; C6 on C5 equatorial; N10 on C9 equatorial; S12 on C11 axial | 0.98
4: C4-C5-C6-N7 -127°; C6-N7-O8-H21 -179°; C5-C9-N10-H23 51°; C9-C11-S12-H26 -81°; C1 on C2 equatorial; C6 on C5 axial; N10 on C9 axial; S12 on C11 equatorial | 1.03
5: C4-C5-C6-N7 -129°; C6-N7-O8-H21 -179°; C5-C9-N10-H23 -81°; C9-C11-S12-H26 155°; C1 on C2 equatorial; C6 on C5 axial; N10 on C9 axial; S12 on C11 equatorial | 2.32